# Enthalpies of homolysis, calculated (gas phase, 298.15 K, some bonds left out, machine-learned potential, ±2 kJ/mol)

## CC(C)c1cccc(S(=O)(=O)NCC2CC2)c1

bond  radicals formed                            enthalpy of homolysis (kJ/mol)
C-H   CC(C)c1cc[c]c(S(=O)(=O)NCC2CC2)c1 + [H]    479
C-H   CC(C)c1[c]c(S(=O)(=O)NCC2CC2)ccc1 + [H]    474
C-H   CC(C)c1c[c]cc(S(=O)(=O)NCC2CC2)c1 + [H]    472
C-H   CC(C)c1[c]ccc(S(=O)(=O)NCC2CC2)c1 + [H]    472
C-H   CC(C)c1cccc(S(=O)(=O)NCC2[CH]C2)c1 + [H]   457
C-H   CC(C)c1cccc(S(=O)(=O)NC[C]2CC2)c1 + [H]    452
C-C   C[CH]C + O=S(=O)(NCC1CC1)c1c[c]ccc1        426
C-H   [CH2]C(C)c1cccc(S(=O)(=O)NCC2CC2)c1 + [H]  426
N-H   CC(C)c1cccc(S(=O)(=O)[N]CC2CC2)c1 + [H]    425
C-C   [CH2]NS(=O)(=O)c1cccc(C(C)C)c1 + [CH]1CC1  398
C-H   CC(C)c1cccc(S(=O)(=O)N[CH]C2CC2)c1 + [H]   391
C-N   CC(C)c1cccc(S([NH])(=O)=O)c1 + [CH2]C1CC1  377
C-H   C[C](C)c1cccc(S(=O)(=O)NCC2CC2)c1 + [H]    364
C-S   CC(C)c1c[c]ccc1 + O=[S](=O)NCC1CC1         359
C-C   [CH3] + C[CH]c1cccc(S(=O)(=O)NCC2CC2)c1    322
N-S   CC(C)c1cccc([S](=O)=O)c1 + [NH]CC1CC1      314

## NCc1cnc(S)nc1

bond  radicals formed           enthalpy of homolysis (kJ/mol)
C-H   NCc1[c]nc(S)nc1 + [H]     446
N-H   [NH]Cc1cnc(S)nc1 + [H]    421
C-C   [CH2]N + Sc1nc[c]cn1      410
S-H   NCc1cnc([S])nc1 + [H]     375
C-S   NCc1cn[c]nc1 + [SH]       365
C-H   N[CH]c1cnc(S)nc1 + [H]    336
C-N   [NH2] + [CH2]c1cnc(S)nc1  307

## NC(=O)O

bond  radicals formed   enthalpy of homolysis (kJ/mol)
N-H   [NH]C(=O)O + [H]  476
O-H   NC([O])=O + [H]   460
C-O   N[C]=O + [OH]     457
C-N   [NH2] + O=[C]O    435

## [N-]=[N+]=CC1CCCC1CN

bond  radicals formed                  enthalpy of homolysis (kJ/mol)
N-H   [N-]=[N+]=CC1CCCC1C[NH] + [H]    414
C-H   [N-]=[N+]=CC1[CH]CCC1CN + [H]    404
C-H   [N-]=[N+]=CC1C[CH]CC1CN + [H]    403
C-H   [N-]=[N+]=CC1CC[CH]C1CN + [H]    402
C-H   [N-]=[N+]=CC1CCC[C]1CN + [H]     400
C-H   [N-]=[N+]=[C]C1CCCC1CN + [H]     398
C-H   [N-]=[N+]=CC1CCCC1[CH]N + [H]    384
C-N   [CH2]C1CCCC1C=[N+]=[N-] + [NH2]  357
C-C   [CH]=[N+]=[N-] + NCC1[CH]CCC1    350
C-C   [N-]=[N+]=CC1[CH]CCC1 + [CH2]N   333
C-H   [N-]=[N+]=C[C]1CCCC1CN + [H]     297

## COC(=O)C1CC(F)C(=O)O1

bond  radicals formed                  enthalpy of homolysis (kJ/mol)
C-F   COC(=O)C1C[CH]C(=O)O1 + [F]      435
C-O   C[O] + O=[C]C1CC(F)C(=O)O1       426
C-H   COC(=O)C1[CH]C(F)C(=O)O1 + [H]   424
C-H   [CH2]OC(=O)C1CC(F)C(=O)O1 + [H]  419
C-H   COC(=O)C1C[C](F)C(=O)O1 + [H]    396
C-O   [CH3] + [O]C(=O)C1CC(F)C(=O)O1   380
C-H   COC(=O)[C]1CC(F)C(=O)O1 + [H]    377
C-C   CO[C]=O + O=C1O[CH]CC1F          373

## COC(=O)N1CCC(CO)CC1=O

bond  radicals formed                    enthalpy of homolysis (kJ/mol)
O-H   COC(=O)N1CCC(C[O])CC1=O + [H]      440
C-H   [CH2]OC(=O)N1CCC(CO)CC1=O + [H]    417
C-H   COC(=O)N1C[CH]C(CO)CC1=O + [H]     415
C-H   COC(=O)N1CC[C](CO)CC1=O + [H]      408
C-N   CO[C]=O + O=C1CC(CO)CC[N]1         407
C-O   C[O] + O=[C]N1CCC(CO)CC1=O         401
C-H   COC(=O)N1CCC([CH]O)CC1=O + [H]     398
C-O   [CH2]C1CCN(C(=O)OC)C(=O)C1 + [OH]  396
C-H   COC(=O)N1[CH]CC(CO)CC1=O + [H]     395
C-H   COC(=O)N1CCC(CO)[CH]C1=O + [H]     389
C-C   COC(=O)N1CC[CH]CC1=O + [CH2]O      355
C-O   [CH3] + [O]C(=O)N1CCC(CO)CC1=O     343

## O=[N+]([O-])OCCS

bond  radicals formed              enthalpy of homolysis (kJ/mol)
C-H   O=[N+]([O-])OC[CH]S + [H]    391
S-H   O=[N+]([O-])OCC[S] + [H]     366
C-C   [CH2]O[N+](=O)[O-] + [CH2]S  350
C-O   [O][N+](=O)[O-] + [CH2]CS    342
C-S   [CH2]CO[N+](=O)[O-] + [SH]   314
N-O   O=[N+][O-] + [O]CCS          171

## CCc1cccc(C=CCCc2ccccc2)c1

bond  radicals formed                       enthalpy of homolysis (kJ/mol)
C-C   CCc1c[c]ccc1 + [CH]=CCCc1ccccc1       488
C-H   CCc1cccc(C=CCCc2cc[c]cc2)c1 + [H]     472
C-H   CCc1[c]ccc(C=CCCc2ccccc2)c1 + [H]     472
C-H   CCc1[c]c(C=CCCc2ccccc2)ccc1 + [H]     471
C-H   CCc1cccc(C=CCCc2c[c]ccc2)c1 + [H]     470
C-H   CCc1cccc(C=CCCc2[c]cccc2)c1 + [H]     470
C-H   CCc1c[c]cc(C=CCCc2ccccc2)c1 + [H]     469
C-H   CCc1cc[c]c(C=CCCc2ccccc2)c1 + [H]     469
C-H   CCc1cccc(C=[C]CCc2ccccc2)c1 + [H]     451
C-C   [CH2]CC=Cc1cccc(CC)c1 + [c]1ccccc1    432
C-H   [CH2]Cc1cccc(C=CCCc2ccccc2)c1 + [H]   427
C-C   [CH2]C + [c]1cccc(C=CCCc2ccccc2)c1    427
C-C   [CH]=Cc1cccc(CC)c1 + [CH2]Cc1ccccc1   425
C-H   CCc1cccc([C]=CCCc2ccccc2)c1 + [H]     425
C-H   CCc1cccc(C=CC[CH]c2ccccc2)c1 + [H]    369
C-H   C[CH]c1cccc(C=CCCc2ccccc2)c1 + [H]    365
C-H   CCc1cccc(C=C[CH]Cc2ccccc2)c1 + [H]    342
C-C   [CH3] + [CH2]c1cccc(C=CCCc2ccccc2)c1  326
C-C   [CH2]C=Cc1cccc(CC)c1 + [CH2]c1ccccc1  245